# Reaction energies, computed (isolated molecules, 298.15 K, machine-learned potential, ±0.7 kcal/mol)

reaction: reaction enthalpy (kcal/mol) | ΔG (kcal/mol)
- C=Cc1nc(N(C)C)c[nH]1 + hydrogen ([H][H]) → CCc1nc(N(C)C)c[nH]1: -27.8 | -19.4
- C=Cc1nc(N(C)C)c[nH]1 + water (O) → CC(O)c1nc(N(C)C)c[nH]1: -10.2 | 0.8
- C=Cc1nc(N(C)C)c[nH]1 + hydrogen chloride (Cl) → CC(Cl)c1nc(N(C)C)c[nH]1: -14.4 | -3.6
- C=Cc1nc(N(C)C)c[nH]1 + water (O) → CN(C)c1c[nH]c(CCO)n1: -9.7 | 1.9
- C=Cc1nc(N)c[nH]1 + hydrogen chloride (Cl) → CC(Cl)c1nc(N)c[nH]1: -14.3 | -3.6
- C=Cc1nc(N)c[nH]1 + hydrogen bromide (Br) → CC(Br)c1nc(N)c[nH]1: -16.1 | -5.4
- C=Cc1nc(N)c[nH]1 + bromine (BrBr) → Nc1c[nH]c(C(Br)CBr)n1: -25.6 | -14.5
- C=Cc1nc(N)c[nH]1 + 1,3-butadiene (C=CC=C) → Nc1c[nH]c(C2CC=CCC2)n1: -37.9 | -22.9
- C=Cc1nc(NC(C)=O)c[nH]1 + hydrogen chloride (Cl) → CC(=O)Nc1c[nH]c(CCCl)n1: -13.2 | -2.2
- C=Cc1nc(NC(C)=O)c[nH]1 + 1,3-butadiene (C=CC=C) → CC(=O)Nc1c[nH]c(C2CC=CCC2)n1: -38.3 | -22.9
- C=Cc1nc(NC(C)=O)c[nH]1 + chlorine (ClCl) → C=Cc1nc(NC(=O)CCl)c[nH]1 + hydrogen chloride (Cl): -26.6 | -25.5
- C=Cc1nc(NC(C)=O)c[nH]1 + methane (C) → C=Cc1nc(NC=O)c[nH]1 + ethane (CC): 8.8 | 8.6
- C=Cc1nc(OC(C)=O)c[nH]1 + hydrogen chloride (Cl) → CC(=O)Oc1c[nH]c(CCCl)n1: -13.4 | -2.5
- C=Cc1nc(OC(C)=O)c[nH]1 + water (O) → CC(=O)Oc1c[nH]c(CCO)n1: -9.7 | 1.9
- C=Cc1nc(OC(C)=O)c[nH]1 + water (O) → CC(=O)Oc1c[nH]c(C(C)O)n1: -10.5 | 0.6
- C=Cc1nc(OC(C)=O)c[nH]1 + hydrogen bromide (Br) → CC(=O)Oc1c[nH]c(CCBr)n1: -15.3 | -4.2
- C=Cc1nc(S(C)(=O)=O)c[nH]1 + bromine (BrBr) → CS(=O)(=O)c1c[nH]c(C(Br)CBr)n1: -24.7 | -12.7
- C=Cc1nc(S(C)(=O)=O)c[nH]1 + water (O) → CC(O)c1nc(S(C)(=O)=O)c[nH]1: -11.2 | 0.0
- C=Cc1nc(S(C)(=O)=O)c[nH]1 + nitric acid (O[N+](=O)[O-]) → C=Cc1nc(S(C)(=O)=O)c([N+](=O)[O-])[nH]1 + water (O): -20.7 | -18.9
- C=Cc1nc(S(C)(=O)=O)c[nH]1 + hydrogen bromide (Br) → CS(=O)(=O)c1c[nH]c(CCBr)n1: -16.0 | -4.7
- C=Cc1ncc[nH]1 + hydrogen bromide (Br) → CC(Br)c1ncc[nH]1: -16.5 | -5.7
- C=Cc1ncc[nH]1 + chlorine (ClCl) → C=Cc1nc(Cl)c[nH]1 + hydrogen chloride (Cl): -27.7 | -27.3
- C=Cc1ncc[nH]1 + water (O) → OCCc1ncc[nH]1: -9.9 | 1.7
- C=Cc1ncc[nH]1 + hydrogen chloride (Cl) → ClCCc1ncc[nH]1: -13.6 | -2.8
- CC(=O)Nc1c[nH]c(Br)n1 + nitric acid (O[N+](=O)[O-]) → CC(=O)Nc1nc(Br)[nH]c1[N+](=O)[O-] + water (O): -25.6 | -23.5
- CC(=O)Nc1c[nH]c(Br)n1 + water (O) → acetic acid (CC(=O)O) + Nc1c[nH]c(Br)n1: 5.5 | 3.9
- CC(=O)Nc1c[nH]c(Br)n1 + chlorine (ClCl) → CC(=O)Nc1nc(Br)[nH]c1Cl + hydrogen chloride (Cl): -21.0 | -20.7
- CC(=O)Nc1c[nH]c(Br)n1 + chlorine (ClCl) → O=C(CCl)Nc1c[nH]c(Br)n1 + hydrogen chloride (Cl): -26.4 | -25.4
- CC(=O)Nc1c[nH]c(C#N)n1 + chlorine (ClCl) → CC(=O)Nc1nc(C#N)[nH]c1Cl + hydrogen chloride (Cl): -20.4 | -20.1
- CC(=O)Nc1c[nH]c(C#N)n1 + water (O) → CC(=O)Nc1c[nH]c(C(N)=O)n1: -26.9 | -15.7
- CC(=O)Nc1c[nH]c(C#N)n1 + methane (C) → ethane (CC) + N#Cc1nc(NC=O)c[nH]1: 9.2 | 9.1
- CC(=O)Nc1c[nH]c(C#N)n1 + water (O) → acetic acid (CC(=O)O) + N#Cc1nc(N)c[nH]1: 5.1 | 3.6
- CC(=O)Nc1c[nH]c(C(=O)O)n1 + chlorine (ClCl) → O=C(CCl)Nc1c[nH]c(C(=O)O)n1 + hydrogen chloride (Cl): -26.3 | -25.1
- CC(=O)Nc1c[nH]c(C(=O)O)n1 + chlorine (ClCl) → CC(=O)Nc1nc(C(=O)O)[nH]c1Cl + hydrogen chloride (Cl): -20.8 | -20.5
- CC(=O)Nc1c[nH]c(C(=O)O)n1 + nitric acid (O[N+](=O)[O-]) → CC(=O)Nc1nc(C(=O)O)[nH]c1[N+](=O)[O-] + water (O): -22.6 | -20.5
- CC(=O)Nc1c[nH]c(C(=O)O)n1 + methylamine (CN) → CNC(=O)c1nc(NC(C)=O)c[nH]1 + water (O): -10.7 | -10.4
- CC(=O)Nc1c[nH]c(C(C)=O)n1 + chlorine (ClCl) → CC(=O)c1nc(NC(=O)CCl)c[nH]1 + hydrogen chloride (Cl): -26.4 | -25.3
- CC(=O)Nc1c[nH]c(C(C)=O)n1 + chlorine (ClCl) → CC(=O)Nc1nc(C(C)=O)[nH]c1Cl + hydrogen chloride (Cl): -21.2 | -21.0
- CC(=O)Nc1c[nH]c(C(C)=O)n1 + methane (C) → ethane (CC) + CC(=O)Nc1c[nH]c(C=O)n1: 10.8 | 10.5
- CC(=O)Nc1c[nH]c(C(C)=O)n1 + water (O) → CC(=O)Nc1c[nH]c(C(C)(O)O)n1: -1.0 | 11.1
- CC(=O)Nc1c[nH]c(C(N)=O)n1 + water (O) → CC(=O)Nc1c[nH]c(C(=O)O)n1 + ammonia (N): 4.8 | 5.3
- CC(=O)Nc1c[nH]c(C(N)=O)n1 + nitric acid (O[N+](=O)[O-]) → CC(=O)Nc1nc(C(N)=O)[nH]c1[N+](=O)[O-] + water (O): -24.5 | -22.2
- CC(=O)Nc1c[nH]c(C(N)=O)n1 + methane (C) → ethane (CC) + NC(=O)c1nc(NC=O)c[nH]1: 9.0 | 8.8
- CC(=O)Nc1c[nH]c(C(N)=O)n1 + chlorine (ClCl) → CC(=O)Nc1nc(C(N)=O)[nH]c1Cl + hydrogen chloride (Cl): -21.2 | -20.9